# Conformers of C=C[C@@H]1N[C@@H]1C(N)=O, calculated (isolated molecules, atoms numbered as in the SMILES, hydrogens last, machine-learned potential, ±0.1 kcal/mol)

{"conformer": "1", "shape": "C1-C2-C3-N4 -140°; N4-C5-C6-N7 168°; C5-C6-N7-H15 10°; hydrogen bond N4-H···O8 2.29 Å", "relative_energy_kcal_per_mol": 0.00}
{"conformer": "2", "shape": "C1-C2-C3-N4 -17°; N4-C5-C6-N7 8°; C5-C6-N7-H15 -7°", "relative_energy_kcal_per_mol": 0.57}
{"conformer": "3", "shape": "C1-C2-C3-N4 118°; N4-C5-C6-N7 6°; C5-C6-N7-H15 -7°", "relative_energy_kcal_per_mol": 1.34}